## Electron affinities of radicals, computed (gas phase, 298.15 K, ±0.5 kcal/mol)

| radical | anion | electron affinity (kcal/mol) |
| --- | --- | --- |
| CC(C)N1CC[N]C1 | CC(C)N1CC[N-]C1 | 17.4 |
| CC(C)C1SC1C[NH] | CC(C)C1SC1C[NH-] | 29.1 |
| CC(C)[N]c1ncon1 | CC(C)[N-]c1ncon1 | 52.0 |
| CC(C)[N]c1cnns1 | CC(C)[N-]c1cnns1 | 55.9 |